Calculated bonds broken and formed (isolated molecules, 298.15 K, bond dissociation enthalpies in kJ/mol, ±2 kJ/mol)

NCC(=O)Nc1cccc(C=O)c1 + hydrogen sulfide (S) → NCC(=O)S + Nc1cccc(C=O)c1; broken C-N in NCC(=O)Nc1cccc(C=O)c1 361.7, S-H in hydrogen sulfide (S) 380.5; formed C-S in NCC(=O)S 309.4, N-H in Nc1cccc(C=O)c1 385.6; ΔH 742.2 - 695.0 = 47.2 kJ/mol

CC(=O)ON1CCC(Cc2ccccc2)C1 + bromine (BrBr) → CC(=O)ON1CCC(Br)C1 + BrCc1ccccc1; broken C-C in CC(=O)ON1CCC(Cc2ccccc2)C1 319.1, Br-Br in bromine (BrBr) 192.5; formed C-Br in CC(=O)ON1CCC(Br)C1 286.6, C-Br in BrCc1ccccc1 244.8; ΔH 511.6 - 531.4 = -19.8 kJ/mol

Cc1cnc(N(C)C)nc1 + hydrogen peroxide (OO) → CN(C)c1ncc(CO)cn1 + water (O); broken C-H in Cc1cnc(N(C)C)nc1 372.9, O-O in hydrogen peroxide (OO) 209.5; formed C-O in CN(C)c1ncc(CO)cn1 339.3, H-O in water (O) 496.4; ΔH 582.4 - 835.7 = -253.3 kJ/mol